Bonds broken and formed, calculated (isolated molecules, 298.15 K, bond dissociation enthalpies in kcal/mol, ±0.6 kcal/mol)

O=C(C=CCCO)OCC(F)F + ClCl → O=C(C=CCCl)OCC(F)F + OCCl: ΔH -21.3 kcal/mol
  broken: C-C in O=C(C=CCCO)OCC(F)F 71.1, Cl-Cl in ClCl 57.8
  formed: C-Cl in O=C(C=CCCl)OCC(F)F 67.0, C-Cl in OCCl 83.2

C=CC(CC)OC(=O)CCC#N + C → CC + C=CC(C)OC(=O)CCC#N: ΔH 2.8 kcal/mol
  broken: C-C in C=CC(CC)OC(=O)CCC#N 91.4, C-H in C 104.7
  formed: C-C in CC 90.0, C-H in C=CC(C)OC(=O)CCC#N 103.3